# Torsional profiles of Cc1ccc(C=C=CS)cc1 (computed, isolated molecules, the rest relaxed at each angle, atoms numbered as in the SMILES, hydrogens last, ±0.4 kJ/mol)

C4-C5-C6-C7 angle (degrees): relative energy (kJ/mol)
0: 0.0
30: 3.7
60: 14.2
90: 21.0
120: 14.2
150: 3.7
180: 0.0
210: 3.7
240: 14.2
270: 21.0
300: 14.2
330: 3.7